**Geometry, computed (isolated molecules, Å, at the energy minimum)**

C[Si](C)(C)/C=N\CCCl, C6H14ClNSi

23
C6H14ClNSi
H 2.16 -1.37 -1.34
H 0.49 -1.00 -1.82
H -2.25 1.82 -0.39
H 1.88 -1.70 2.19
C 1.13 -1.31 -0.98
C -0.70 -0.16 1.27
N -1.85 0.23 0.85
C 1.50 1.60 -0.04
H 3.20 -0.78 1.46
C 2.17 -0.71 1.82
H 0.81 -2.31 -0.69
C -1.96 0.77 -0.49
H -3.26 0.56 -2.19
H 2.56 1.63 -0.32
H 1.36 2.30 0.78
H -0.73 -0.56 2.28
H 0.93 1.96 -0.90
Si 1.03 -0.14 0.46
H -3.96 0.01 -0.65
C -3.05 0.07 -1.25
H 2.16 -0.02 2.67
Cl -2.59 -1.61 -1.65
H -1.03 0.73 -1.06

Rotational constants (GHz): 1.837, 0.622, 0.572

C[Si](C)(C)/C=N/CCO, C6H15NOSi

24
C6H15NOSi
O 3.42 0.61 1.66
H -2.35 -1.16 -2.28
C 2.60 0.16 -0.56
Si -1.47 -0.33 -0.11
H 2.54 0.55 -1.58
H -3.33 -1.74 -0.94
C -1.35 -0.99 1.62
C 0.27 -0.03 -0.77
H 2.56 0.22 1.86
C 3.30 1.14 0.36
C -2.31 -1.54 -1.26
N 1.29 -0.13 -0.01
H -1.77 -2.49 -1.28
H -0.83 -1.95 1.63
H -0.79 -0.31 2.26
H 3.17 -0.78 -0.57
H -2.34 -1.13 2.05
C -2.38 1.30 -0.15
H 4.31 1.33 0.00
H 0.42 0.25 -1.83
H -2.40 1.73 -1.15
H 2.75 2.08 0.36
H -1.91 2.03 0.51
H -3.42 1.18 0.18

Rotational constants (GHz): 2.405, 0.585, 0.565